One bond to hydrogen stretched or pressed: computed positions (Å) and forces (eV/Å, ±0.009); atoms in the order of the SMILES, hydrogens last

molecule	bond	relaxed length (Å)	length (Å)	force on H, away from its neighbour (eV/Å)	energy above the relaxed shape (eV)
CC(=O)N/N=C/C=C/B(O)O	C7–H17	1.083	0.953	6.631	0.379

CC(=O)N/N=C/C=C/B(O)O

Positions:
C1 3.749 0.319 -0.841
C2 3.177 -0.889 -1.525
O3 3.812 -1.638 -2.238
N4 1.841 -1.139 -1.305
N5 1.075 -0.339 -0.527
C6 -0.161 -0.671 -0.407
C7 -1.049 0.131 0.403
C8 -2.356 -0.150 0.556
B9 -3.304 0.720 1.426
O10 -4.615 0.340 1.505
O11 -2.778 1.812 2.059
H12 4.784 0.417 -1.149
H13 3.686 0.202 0.239
H14 3.183 1.210 -1.101
H15 1.450 -1.954 -1.761
H16 -0.565 -1.554 -0.908
H17 -0.660 0.887 0.834
H18 -2.757 -1.021 0.046
H19 -5.171 0.896 2.051
H20 -3.395 2.320 2.585

Forces:
C1 -0.013 0.004 0.011
C2 -0.029 0.012 0.015
O3 0.018 -0.021 -0.018
N4 0.012 0.011 0.004
N5 -0.011 -0.001 0.009
C6 -0.067 -0.085 -0.038
C7 -2.576 -5.083 -2.906
C8 -0.050 -0.106 -0.064
B9 -0.007 -0.010 -0.013
O10 0.017 -0.005 0.000
O11 0.013 0.006 0.007
H12 0.007 0.004 -0.001
H13 -0.004 0.003 -0.006
H14 0.011 -0.007 -0.003
H15 0.001 0.008 0.000
H16 0.010 -0.010 -0.016
H17 2.690 5.266 3.000
H18 -0.015 0.010 0.017
H19 -0.007 0.008 0.004
H20 -0.001 -0.002 -0.003